A relaxed molecule: calculated positions (Å); atoms in no particular order

Positions:
H1 1.941 1.112 3.052
F2 2.108 1.421 -2.433
C3 -1.756 -2.434 -0.540
C4 1.823 1.022 -0.155
H5 -1.925 -3.449 -0.866
H6 2.129 2.783 2.517
C7 -0.842 -0.219 -0.916
H8 -0.206 0.517 -2.825
H9 1.782 -0.408 -1.690
H10 3.512 1.687 2.494
H11 -0.345 1.761 -1.582
C12 1.451 0.615 -1.507
H13 -0.677 -1.858 -2.293
C14 -1.055 -1.532 -1.332
C15 -2.250 -2.009 0.686
C16 2.098 1.355 0.971
H17 -2.451 -0.396 2.079
C18 -2.054 -0.707 1.125
C19 2.439 1.757 2.331
C20 -0.048 0.730 -1.768
Cl21 -3.133 -3.120 1.679
C22 -1.349 0.179 0.319
H23 -1.189 1.194 0.658

Bonds of each atom but hydrogen, with their lengths:
F2: C12 1.392
C3: H5 1.079, C14 1.390, C15 1.388
C4: C12 1.460, C16 1.206
C7: C14 1.394, C20 1.502, C22 1.393
C12: F2 1.392, C4 1.460, H9 1.091, C20 1.526
C14: C3 1.390, C7 1.394, H13 1.083
C15: C3 1.388, C18 1.388, Cl21 1.732
C16: C4 1.206, C19 1.459
C18: C15 1.388, H17 1.079, C22 1.390
C19: H1 1.088, H6 1.088, H10 1.088, C16 1.459
C20: C7 1.502, H8 1.090, H11 1.089, C12 1.526
Cl21: C15 1.732
C22: C7 1.393, C18 1.390, H23 1.082

Triple bond: C4#C16
Aromatic bonds: C3:C14, C3:C15, C7:C14, C7:C22, C15:C18, C18:C22

SMILES: CC#C[C@H](F)Cc1ccc(Cl)cc1

Atoms in the order of the SMILES: C19, C16, C4, C12, F2, C20, C7, C14, C3, C15, Cl21, C18, C22